Calculated positions (Å), molecules relaxed and distorted. Atoms in the order of the SMILES, hydrogens last

**COc1ccc(/C(O)=C/C(=O)CC(F)F)cc1**

8.10 eV higher:
atom,x (Å),y (Å),z (Å)
C1,-4.29,0.00,-3.77
O2,-3.40,1.12,-3.15
C3,-2.62,0.41,-2.14
C4,-2.44,-0.72,-1.67
C5,-1.73,-1.12,-0.85
C6,-0.70,-0.19,-0.38
C7,0.20,-0.61,0.71
O8,0.27,-1.84,1.19
C9,1.20,0.14,1.23
C10,2.14,-0.15,2.25
O11,2.11,-1.50,2.81
C12,3.21,0.55,2.93
C13,4.44,-0.01,2.83
F14,5.40,0.80,3.46
F15,4.86,-0.04,1.37
C16,-0.64,1.17,-0.89
C17,-1.63,1.48,-1.81
H18,-4.96,-0.32,-2.89
H19,-4.83,0.70,-4.43
H20,-3.81,-0.87,-4.15
H21,-3.18,-1.48,-2.08
H22,-1.67,-2.10,-0.35
H23,0.94,-2.04,1.91
H24,1.46,1.23,0.97
H25,3.04,0.80,3.93
H26,3.26,1.61,2.38
H27,4.54,-1.14,3.26
H28,0.00,1.83,-0.51
H29,-1.54,2.44,-1.99

Relaxed:
atom,x (Å),y (Å),z (Å)
C1,-4.32,0.09,-3.70
O2,-3.35,1.00,-3.21
C3,-2.50,0.54,-2.26
C4,-2.52,-0.75,-1.75
C5,-1.59,-1.11,-0.77
C6,-0.65,-0.20,-0.29
C7,0.30,-0.62,0.74
O8,0.17,-1.87,1.13
C9,1.27,0.19,1.29
C10,2.15,-0.32,2.29
O11,2.10,-1.49,2.71
C12,3.20,0.60,2.88
C13,4.56,-0.04,2.84
F14,5.46,0.75,3.47
F15,4.97,-0.16,1.55
C16,-0.65,1.10,-0.82
C17,-1.56,1.47,-1.79
H18,-4.97,-0.26,-2.91
H19,-4.89,0.64,-4.44
H20,-3.84,-0.77,-4.18
H21,-3.23,-1.48,-2.09
H22,-1.60,-2.11,-0.37
H23,0.88,-2.02,1.82
H24,1.38,1.21,0.96
H25,2.94,0.78,3.93
H26,3.25,1.56,2.36
H27,4.58,-1.03,3.29
H28,0.06,1.83,-0.48
H29,-1.57,2.46,-2.21

**CN(Cc1ccc(N)cc1)C(=O)CC(F)F**

2.23 eV higher:
atom,x (Å),y (Å),z (Å)
C1,1.94,-0.39,1.10
N2,0.60,-0.53,1.31
C3,-0.21,0.77,1.30
C4,-0.33,1.41,0.01
C5,0.22,2.53,-0.27
C6,0.10,3.24,-1.60
C7,-0.77,2.48,-2.56
N8,-0.77,3.00,-3.87
C9,-1.32,1.30,-2.25
C10,-1.13,0.74,-0.94
C11,-0.10,-1.67,1.36
O12,-1.37,-1.69,1.36
C13,0.70,-2.96,1.29
C14,-0.15,-4.08,1.82
F15,-0.28,-4.05,3.27
F16,0.42,-5.30,1.50
H17,2.38,-1.24,0.75
H18,2.19,0.24,0.23
H19,2.49,-0.01,1.95
H20,0.33,1.47,1.98
H21,-1.20,0.44,1.81
H22,0.77,3.13,0.47
H23,0.53,4.13,-1.82
H24,-1.64,2.68,-4.36
H25,-0.67,4.04,-3.89
H26,-1.91,0.73,-2.97
H27,-1.64,-0.19,-0.69
H28,0.91,-3.17,0.24
H29,1.53,-2.95,1.94
H30,-1.12,-4.19,1.47

Relaxed:
atom,x (Å),y (Å),z (Å)
C1,1.95,-0.38,1.07
N2,0.52,-0.51,1.30
C3,-0.22,0.75,1.36
C4,-0.40,1.37,0.00
C5,0.21,2.58,-0.33
C6,0.06,3.15,-1.59
C7,-0.71,2.51,-2.56
N8,-0.82,3.04,-3.84
C9,-1.32,1.29,-2.23
C10,-1.17,0.74,-0.97
C11,-0.16,-1.68,1.35
O12,-1.39,-1.72,1.39
C13,0.65,-2.96,1.33
C14,-0.18,-4.11,1.84
F15,-0.31,-4.02,3.19
F16,0.47,-5.28,1.59
H17,2.38,-1.33,0.76
H18,2.11,0.34,0.27
H19,2.46,-0.04,1.97
H20,0.32,1.43,2.01
H21,-1.19,0.52,1.81
H22,0.82,3.09,0.41
H23,0.55,4.09,-1.82
H24,-1.65,2.75,-4.34
H25,-0.70,4.04,-3.89
H26,-1.93,0.79,-2.98
H27,-1.66,-0.20,-0.73
H28,0.95,-3.19,0.30
H29,1.54,-2.90,1.94
H30,-1.18,-4.16,1.41

**CC#C/C(O)=C\C(=O)CC(F)F**

Relaxed:
atom,x (Å),y (Å),z (Å)
C1,-2.95,-1.36,2.34
C2,-1.62,-1.42,1.77
C3,-0.52,-1.41,1.25
C4,0.78,-1.49,0.70
O5,1.51,-2.58,1.05
C6,1.35,-0.59,-0.13
C7,0.68,0.63,-0.59
O8,-0.44,0.97,-0.25
C9,1.50,1.51,-1.52
C10,0.65,2.48,-2.28
F11,-0.06,1.82,-3.23
F12,1.45,3.38,-2.92
H13,-2.90,-1.29,3.43
H14,-3.53,-2.24,2.08
H15,-3.47,-0.48,1.96
H16,0.97,-3.13,1.63
H17,2.35,-0.79,-0.48
H18,2.07,0.91,-2.23
H19,2.22,2.06,-0.91
H20,-0.05,3.03,-1.66

0.54 eV higher:
atom,x (Å),y (Å),z (Å)
C1,-2.95,-1.36,2.34
C2,-1.62,-1.42,1.77
C3,-0.52,-1.41,1.25
C4,0.78,-1.49,0.70
O5,1.51,-2.58,1.05
C6,1.35,-0.59,-0.13
C7,0.68,0.63,-0.59
O8,-0.44,0.97,-0.25
C9,1.50,1.51,-1.52
C10,0.65,2.48,-2.28
F11,-0.06,1.82,-3.23
F12,1.45,3.38,-2.92
H13,-2.90,-1.29,3.43
H14,-3.53,-2.24,2.08
H15,-3.47,-0.48,1.96
H16,0.97,-3.13,1.63
H17,2.35,-0.79,-0.48
H18,2.07,0.91,-2.23
H19,2.22,2.06,-0.91
H20,-0.19,3.14,-1.53